A relaxed molecule, calculated positions (Å). Atoms in the order of the SMILES, hydrogens last

CC(=O)C/C=C\[C@H]1C[C@H]1[SiH3]

atom x y z
C1 2.821 -0.080 0.630
C2 1.781 0.933 1.030
O3 1.305 0.960 2.143
C4 1.336 1.917 -0.042
C5 0.690 1.212 -1.210
C6 -0.483 0.572 -1.131
C7 -1.307 0.477 0.087
C8 -2.745 0.066 -0.016
C9 -1.754 -0.894 0.598
Si10 -1.264 -2.465 -0.248
H11 3.711 0.426 0.256
H12 3.077 -0.703 1.481
H13 2.434 -0.699 -0.180
H14 2.212 2.468 -0.388
H15 0.655 2.623 0.428
H16 1.218 1.213 -2.153
H17 -0.863 0.080 -2.018
H18 -1.062 1.175 0.875
H19 -3.455 0.546 0.638
H20 -3.119 -0.164 -1.004
H21 -1.788 -0.948 1.680
H22 -2.046 -3.594 0.294
H23 0.172 -2.755 -0.052
H24 -1.530 -2.365 -1.699

Angles: C1–C2–O3 122°, C1–C2–C4 117°, O3–C2–C4 121°, C2–C4–C5 112°, C4–C5–C6 124°, C5–C6–C7 125°, C6–C7–C8 120°, C6–C7–C9 120°, C8–C7–C9 60°, C7–C8–C9 61°, C7–C9–C8 59°, C7–C9–Si10 122°, C8–C9–Si10 122°